**Conformers, computed (gas phase, atoms numbered as in the SMILES, hydrogens last, ±0.004 eV)**

CC#C[C@@H]1CCC=C[C@@H]1C(F)(F)F

conformer,shape,relative energy (eV)
1,C8-C9-C10-F11 67°,0.000
2,C8-C9-C10-F11 47°,0.055

CC#C[C@@H]1CCC=C[C@H]1CC

conformer,shape,relative energy (eV)
1,C8-C9-C10-C11 -69°,0.000
2,C8-C9-C10-C11 62°,0.001
3,C8-C9-C10-C11 -60°,0.041
4,C8-C9-C10-C11 -59°,0.041
5,C8-C9-C10-C11 -166°,0.043